Calculated acidities (gas phase, 298.15 K, ±0.02 eV):

**CN1CCN(N)CC1**

ion formed	atom	deprotonation enthalpy (eV)
CN1CCN([NH-])CC1	N	16.941

**Nc1cccc(C=O)n1**

ion formed	atom	deprotonation enthalpy (eV)
[NH-]c1cccc(C=O)n1	N	15.343